**Enthalpies of isomers of C13H9N3O4 (calculated, gas phase, 298.15 K, machine-learned potential, ±4 kJ/mol)**

isomer	relative enthalpy (kJ/mol)
O=[N+]([O-])c1cnc2c(OCc3ccccc3)noc2c1	276.4
O=C(Oc1cccc2[nH]cc(/C=N\O)c12)c1cocn1	0.0